Isomers of C9H10N2O2, calculated (isolated molecules, 298.15 K, ±1 kJ/mol):

isomer	relative enthalpy (kJ/mol)
NC(=O)/C=C/[C@H](O)c1ccncc1	5.2
NC(=O)/C=C\[C@H](O)c1ccncc1	0.0